Computed electron affinities of radicals (gas phase, 298.15 K, machine-learned potential, ±0.5 kcal/mol)

{"radical": "CC(C)(C)C1CCN([O])C1", "anion": "CC(C)(C)C1CCN([O-])C1", "electron_affinity_kcal_per_mol": 12.5}